Deprotonation enthalpy by substituent, calculated (gas phase, 298.15 K, ±0.5 kcal/mol)

substituent	molecule	product	deprotonation enthalpy (kcal/mol)
H	CN(C)C(=O)CC=O	CN(C)C(=O)[CH-]C=O	344.4
carboxy	CN(CC(=O)O)C(=O)CC=O	CN(CC(=O)O)C(=O)[CH-]C=O	325.2
mercapto	CN(CS)C(=O)CC=O	CN(CS)C(=O)[CH-]C=O	338.6
nitro	CN(C[N+](=O)[O-])C(=O)CC=O	CN(C[N+](=O)[O-])C(=O)[CH-]C=O	332.2
cyano	CN(CC#N)C(=O)CC=O	CN(CC#N)C(=O)[CH-]C=O	333.9
methoxymethyl	COCCN(C)C(=O)CC=O	COCCN(C)C(=O)[CH-]C=O	344.1
formyl	CN(CC=O)C(=O)CC=O	CN(CC=O)C(=O)[CH-]C=O	337.6
dimethylamino	CN(C)CN(C)C(=O)CC=O	CN(C)CN(C)C(=O)[CH-]C=O	342.0
cyclopropyl	CN(CC1CC1)C(=O)CC=O	CN(CC1CC1)C(=O)[CH-]C=O	343.5
chloro	CN(CCl)C(=O)CC=O	CN(CCl)C(=O)[CH-]C=O	334.8
isopropyl	CC(C)CN(C)C(=O)CC=O	CC(C)CN(C)C(=O)[CH-]C=O	344.4
carbamoyl	CN(CC(N)=O)C(=O)CC=O	CN(CC(N)=O)C(=O)[CH-]C=O	334.2
trifluoromethyl	CN(CC(F)(F)F)C(=O)CC=O	CN(CC(F)(F)F)C(=O)[CH-]C=O	336.6
benzyl	CN(CCc1ccccc1)C(=O)CC=O	CN(CCc1ccccc1)C(=O)[CH-]C=O	343.3
hydroxymethyl	CN(CCO)C(=O)CC=O	CN(CCO)C(=O)[CH-]C=O	336.6
methylthio	CSCN(C)C(=O)CC=O	CSCN(C)C(=O)[CH-]C=O	338.7
tert-butyl	CN(CC(C)(C)C)C(=O)CC=O	CN(CC(C)(C)C)C(=O)[CH-]C=O	342.8
vinyl	C=CCN(C)C(=O)CC=O	C=CCN(C)C(=O)[CH-]C=O	343.4
methylsulfonyl	CN(CS(C)(=O)=O)C(=O)CC=O	CN(CS(C)(=O)=O)C(=O)[CH-]C=O	331.1
methoxy	COCN(C)C(=O)CC=O	COCN(C)C(=O)[CH-]C=O	342.0
acetoxy	CC(=O)OCN(C)C(=O)CC=O	CC(=O)OCN(C)C(=O)[CH-]C=O	337.2
methyl	CCN(C)C(=O)CC=O	CCN(C)C(=O)[CH-]C=O	344.3
acetyl	CC(=O)CN(C)C(=O)CC=O	CC(=O)CN(C)C(=O)[CH-]C=O	337.5
aminomethyl	CN(CCN)C(=O)CC=O	CN(CCN)C(=O)[CH-]C=O	345.2
ethynyl	C#CCN(C)C(=O)CC=O	C#CCN(C)C(=O)[CH-]C=O	341.2
hydroxy	CN(CO)C(=O)CC=O	CN(CO)C(=O)[CH-]C=O	337.3
acetamido	CC(=O)NCN(C)C(=O)CC=O	CC(=O)NCN(C)C(=O)[CH-]C=O	333.5
ethyl	CCCN(C)C(=O)CC=O	CCCN(C)C(=O)[CH-]C=O	344.6
phenyl	CN(Cc1ccccc1)C(=O)CC=O	CN(Cc1ccccc1)C(=O)[CH-]C=O	341.2
fluoro	CN(CF)C(=O)CC=O	CN(CF)C(=O)[CH-]C=O	338.4
amino	CN(CN)C(=O)CC=O	CN(CN)C(=O)[CH-]C=O	343.0
bromo	CN(CBr)C(=O)CC=O	CN(CBr)C(=O)[CH-]C=O	334.3
methoxycarbonyl	COC(=O)CN(C)C(=O)CC=O	COC(=O)CN(C)C(=O)[CH-]C=O	342.5